Conformers, computed (isolated molecules, atoms numbered as in the SMILES, hydrogens last, from a machine-learned potential, ±0.004 eV)

**NC(=O)c1ccccc1CC1CCC1**

conformer: shape | energy above the lowest (eV)
- 1: H15-N1-C2-O3 -8°; N1-C2-C4-C5 39°; C8-C9-C10-C11 87°; C9-C10-C11-C12 -174° | 0.000
- 2: H15-N1-C2-O3 -7°; N1-C2-C4-C5 41°; C8-C9-C10-C11 -104°; C9-C10-C11-C12 172° | 0.012
- 3: H15-N1-C2-O3 164°; N1-C2-C4-C5 -42°; C8-C9-C10-C11 -69°; C9-C10-C11-C12 -172° | 0.029
- 4: H15-N1-C2-O3 164°; N1-C2-C4-C5 -42°; C8-C9-C10-C11 105°; C9-C10-C11-C12 -170° | 0.043
- 5: H15-N1-C2-O3 163°; N1-C2-C4-C5 -40°; C8-C9-C10-C11 92°; C9-C10-C11-C12 -58° | 0.047

**NC(=O)c1ccccc1CCO[C@@H]1CCC[C@@H]2CCCC[C@@H]2CC1**

- 1: H25-N1-C2-O3 -11°; N1-C2-C4-C5 -132°; C8-C9-C10-C11 76°; C9-C10-C11-O12 -179°; C10-C11-O12-C13 -81°; C16 on C17 equatorial; C23 on C22 axial | 0.000
- 2: H25-N1-C2-O3 162°; N1-C2-C4-C5 -39°; C8-C9-C10-C11 78°; C9-C10-C11-O12 65°; C10-C11-O12-C13 73°; C16 on C17 equatorial; C23 on C22 axial | 0.029
- 3: H25-N1-C2-O3 -163°; N1-C2-C4-C5 39°; C8-C9-C10-C11 86°; C9-C10-C11-O12 -64°; C10-C11-O12-C13 164° | 0.062
- 4: H25-N1-C2-O3 -164°; N1-C2-C4-C5 43°; C8-C9-C10-C11 -5°; C9-C10-C11-O12 -66°; C10-C11-O12-C13 -175°; C16 on C17 equatorial; C23 on C22 axial | 0.070
- 5: H25-N1-C2-O3 -3°; N1-C2-C4-C5 -140°; C8-C9-C10-C11 74°; C9-C10-C11-O12 67°; C10-C11-O12-C13 -164°; C16 on C17 equatorial; C23 on C22 axial; hydrogen bond N1-H···O12 1.89 Å | 0.095

**NC(=O)c1ccccc1CCO[C@@H]1CCC[C@H]2CCCC[C@@H]2CC1**

- 1: H25-N1-C2-O3 -163°; N1-C2-C4-C5 39°; C8-C9-C10-C11 -23°; C9-C10-C11-O12 76°; C10-C11-O12-C13 -173°; C16 on C17 equatorial; C23 on C22 equatorial | 0.000
- 2: H25-N1-C2-O3 -6°; N1-C2-C4-C5 -131°; C8-C9-C10-C11 -92°; C9-C10-C11-O12 -70°; C10-C11-O12-C13 147°; C16 on C17 equatorial; C23 on C22 equatorial | 0.016
- 3: H25-N1-C2-O3 -8°; N1-C2-C4-C5 44°; C8-C9-C10-C11 -58°; C9-C10-C11-O12 -86°; C10-C11-O12-C13 60°; C16 on C17 equatorial; C23 on C22 equatorial | 0.023
- 4: H25-N1-C2-O3 168°; N1-C2-C4-C5 139°; C8-C9-C10-C11 -77°; C9-C10-C11-O12 -56°; C10-C11-O12-C13 112°; hydrogen bond N1-H···O12 1.91 Å | 0.039
- 5: H25-N1-C2-O3 -7°; N1-C2-C4-C5 39°; C8-C9-C10-C11 88°; C9-C10-C11-O12 -63°; C10-C11-O12-C13 163° | 0.097

**NC(=O)c1ccccc1CCO[C@@H]1CCC[C@H]2CCCC[C@H]2CC1**

- 1: H25-N1-C2-O3 -5°; N1-C2-C4-C5 -141°; C8-C9-C10-C11 72°; C9-C10-C11-O12 62°; C10-C11-O12-C13 -167°; C16 on C17 axial; C23 on C22 equatorial; hydrogen bond N1-H···O12 1.97 Å | 0.000
- 2: H25-N1-C2-O3 165°; N1-C2-C4-C5 -42°; C8-C9-C10-C11 107°; C9-C10-C11-O12 172°; C10-C11-O12-C13 -78°; C16 on C17 axial; C23 on C22 equatorial | 0.186
- 3: H25-N1-C2-O3 -166°; N1-C2-C4-C5 44°; C8-C9-C10-C11 88°; C9-C10-C11-O12 -170°; C10-C11-O12-C13 -104°; C16 on C17 axial; C23 on C22 equatorial | 0.194
- 4: H25-N1-C2-O3 8°; N1-C2-C4-C5 132°; C8-C9-C10-C11 89°; C9-C10-C11-O12 68°; C10-C11-O12-C13 -154°; C16 on C17 axial; C23 on C22 equatorial | 0.226
- 5: H25-N1-C2-O3 -164°; N1-C2-C4-C5 41°; C8-C9-C10-C11 -101°; C9-C10-C11-O12 177°; C10-C11-O12-C13 -77°; C16 on C17 axial; C23 on C22 equatorial | 0.286

**NC(=O)c1ccccc1CNO**

- 1: H13-N1-C2-O3 -5°; N1-C2-C4-C5 -146°; C8-C9-C10-N11 100°; C9-C10-N11-O12 -72°; C10-N11-O12-H22 114° | 0.000
- 2: H13-N1-C2-O3 -165°; N1-C2-C4-C5 39°; C8-C9-C10-N11 97°; C9-C10-N11-O12 -55°; C10-N11-O12-H22 -126°; hydrogen bond N11-H···O3 2.18 Å | 0.014
- 3: H13-N1-C2-O3 175°; N1-C2-C4-C5 136°; C8-C9-C10-N11 -68°; C9-C10-N11-O12 -71°; C10-N11-O12-H22 120°; hydrogen bond N1-H···O12 1.99 Å | 0.028
- 4: H13-N1-C2-O3 -165°; N1-C2-C4-C5 41°; C8-C9-C10-N11 94°; C9-C10-N11-O12 178°; C10-N11-O12-H22 126°; hydrogen bond N11-H···O3 2.16 Å | 0.040

**NC(=O)c1ccccc1/N=N/[C@@H](CC1CCC1)c1ncno1**

- 1: H23-N1-C2-O3 6°; N1-C2-C4-C5 -144°; C8-C9-N10-N11 36°; N10-N11-C12-C13 145°; N11-C12-C13-C14 -65°; hydrogen bond N1-H···N19 2.26 Å | 0.000
- 2: H23-N1-C2-O3 -176°; N1-C2-C4-C5 -177°; C8-C9-N10-N11 -18°; N10-N11-C12-C13 88°; N11-C12-C13-C14 58°; hydrogen bond N1-H···N10 1.98 Å | 0.030
- 3: H23-N1-C2-O3 -179°; N1-C2-C4-C5 179°; C8-C9-N10-N11 5°; N10-N11-C12-C13 103°; N11-C12-C13-C14 180°; hydrogen bond N1-H···N10 1.97 Å | 0.033
- 4: H23-N1-C2-O3 -4°; N1-C2-C4-C5 176°; C8-C9-N10-N11 26°; N10-N11-C12-C13 153°; N11-C12-C13-C14 -66°; hydrogen bond N1-H···N10 1.99 Å | 0.048
- 5: H23-N1-C2-O3 -175°; N1-C2-C4-C5 165°; C8-C9-N10-N11 24°; N10-N11-C12-C13 -16°; N11-C12-C13-C14 -69°; hydrogen bond N1-H···N10 2.00 Å | 0.050